# Conformers (calculated, gas phase, atoms numbered as in the SMILES, hydrogens last, ±0.004 eV)

## O=C(O)[C@H]1CCCCNC[C@H]1O

conformer	shape	energy above the lowest (eV)
1	O1-C2-O3-H13 1°; O1-C2-C4-C5 -171°; C10-C11-O12-H27 65°; hydrogen bond O12-H···O1 2.28 Å	0.000
2	O1-C2-O3-H13 1°; O1-C2-C4-C5 -112°; C10-C11-O12-H27 -176°; hydrogen bond O12-H···O1 2.03 Å	0.016
3	O1-C2-O3-H13 176°; O1-C2-C4-C5 95°; C10-C11-O12-H27 34°; hydrogen bond O3-H···O12 1.78 Å; hydrogen bond O12-H···N9 2.00 Å	0.021
4	O1-C2-O3-H13 -2°; O1-C2-C4-C5 -5°; C10-C11-O12-H27 39°; hydrogen bond O12-H···N9 2.11 Å	0.051
5	O1-C2-O3-H13 2°; O1-C2-C4-C5 167°; C10-C11-O12-H27 37°; hydrogen bond O12-H···N9 2.09 Å	0.090

## O=C(O)[C@H]1CCCCNC[C@@H]1O

conformer	shape	energy above the lowest (eV)
1	O1-C2-O3-H13 1°; O1-C2-C4-C5 -114°; C10-C11-O12-H27 168°; hydrogen bond O12-H···O1 2.10 Å	0.000
2	O1-C2-O3-H13 0°; O1-C2-C4-C5 -84°; C10-C11-O12-H27 174°; hydrogen bond O12-H···O1 2.07 Å	0.046
3	O1-C2-O3-H13 0°; O1-C2-C4-C5 -112°; C10-C11-O12-H27 165°; hydrogen bond O12-H···O1 2.14 Å	0.056
4	O1-C2-O3-H13 0°; O1-C2-C4-C5 -104°; C10-C11-O12-H27 172°; hydrogen bond O12-H···O1 2.06 Å	0.093
5	O1-C2-O3-H13 0°; O1-C2-C4-C5 -83°; C10-C11-O12-H27 173°; hydrogen bond O12-H···O1 2.08 Å	0.120